Enthalpies of isomers (calculated, isolated molecules, 298.15 K, ±1.3 kJ/mol):

**C8H15N**

| isomer | enthalpy above the lowest of these (kJ/mol) |
| --- | --- |
| C=CC/C=C\CN(C)C | 6 |
| C=CC/C=C/CN(C)C | 0 |

**C12H12N6O2**

| isomer | enthalpy above the lowest of these (kJ/mol) |
| --- | --- |
| N[C@@H](/C=N\O)c1ccc(NC(=O)c2nccnn2)cc1 | 3 |
| N[C@@H](/C=N/O)c1ccc(NC(=O)c2nccnn2)cc1 | 0 |

**C16H22BrNOS2**

| isomer | enthalpy above the lowest of these (kJ/mol) |
| --- | --- |
| CS[C@@H]1C[C@H](C(=O)Nc2ccccc2)[C@@](C)(Br)CCCS1 | 17 |
| CS[C@@H]1C[C@H](C(=O)Nc2ccccc2)[C@](C)(Br)CCCS1 | 9 |
| CS[C@@H]1C[C@@H](C(=O)Nc2ccccc2)[C@@](C)(Br)CCCS1 | 8 |
| CS[C@@H]1C[C@@H](C(=O)Nc2ccccc2)[C@](C)(Br)CCCS1 | 0 |